Reaction enthalpies from bond strengths (computed, isolated molecules, 298.15 K, bond dissociation enthalpies in kJ/mol, ±2 kJ/mol)

CC#CC=CC[SiH3] + Cl -> CC#CCl + C=CC[SiH3]
Broken: C-C in CC#CC=CC[SiH3] 584, Cl-H in Cl 431
Formed: C-Cl in CC#CCl 459, C-H in C=CC[SiH3] 466
ΔH = 1015 - 925 = 90 kJ/mol

CC(=O)OC(C)C#N + ClCl -> CC(=O)OC(C)(Cl)C#N + Cl
Broken: C-H in CC(=O)OC(C)C#N 385, Cl-Cl in ClCl 242
Formed: C-Cl in CC(=O)OC(C)(Cl)C#N 297, H-Cl in Cl 431
ΔH = 627 - 728 = -101 kJ/mol

N=CC=CCC(=O)O + BrBr -> N=CC=CBr + O=C(O)CBr
Broken: C-C in N=CC=CCC(=O)O 409, Br-Br in BrBr 192
Formed: C-Br in N=CC=CBr 336, C-Br in O=C(O)CBr 260
ΔH = 601 - 596 = 5 kJ/mol

NC(=O)c1ccn[nH]1 + CCl -> Cc1cc(C(N)=O)[nH]n1 + Cl
Broken: C-H in NC(=O)c1ccn[nH]1 493, C-Cl in CCl 350
Formed: C-C in Cc1cc(C(N)=O)[nH]n1 460, H-Cl in Cl 431
ΔH = 843 - 891 = -48 kJ/mol